Computed vibrations (isolated molecules, harmonic)

**CC(=O)CC=C=CCOc1ccccc1, C13H14O2**

Vibrational wavenumbers, cm⁻¹: 31, 35, 60, 66, 84, 90, 111, 154, 201, 235, 275, 283, 346, 374, 422, 486, 508, 519, 523, 542, 572, 623, 667, 700, 707, 769, 795, 800, 841, 869, 903, 906, 938, 984, 1002, 1004, 1015, 1038, 1042, 1048, 1068, 1089, 1107, 1150, 1169, 1182, 1194, 1250, 1260, 1272, 1296, 1329, 1352, 1358, 1394, 1397, 1455, 1467, 1479, 1485, 1490, 1511, 1531, 1638, 1649, 1772, 2026, 3034, 3042, 3051, 3100, 3106, 3117, 3144, 3145, 3165, 3182, 3194, 3203, 3210, 3234
Zero-point energy: 621 kJ/mol
Entropy at 298.15 K (vibrations below 60 cm^-1 counted as 60): 514.0 J/(mol K)
Rotational constants (GHz): 0.899, 0.444, 0.328

**CC(=O)CC=C=CC[SiH3], C7H12OSi**

Vibrational wavenumbers, cm⁻¹: 33, 36, 47, 82, 130, 138, 169, 196, 245, 321, 374, 488, 504, 536, 553, 599, 621, 707, 787, 823, 834, 897, 907, 932, 944, 964, 966, 1007, 1042, 1074, 1151, 1165, 1172, 1196, 1263, 1293, 1325, 1393, 1448, 1460, 1469, 1480, 1485, 1775, 2020, 2246, 2250, 2253, 3042, 3045, 3063, 3100, 3112, 3126, 3141, 3152, 3164
Zero-point energy: 435 kJ/mol
Entropy at 298.15 K (vibrations below 60 cm^-1 counted as 60): 453.9 J/(mol K)
Rotational constants (GHz): 2.341, 0.601, 0.514

**CC(=O)CC=C=CO, C6H8O2**

Vibrational wavenumbers, cm⁻¹: 54, 82, 93, 119, 187, 237, 348, 362, 454, 511, 563, 636, 656, 757, 834, 838, 887, 949, 984, 1057, 1085, 1183, 1197, 1218, 1304, 1345, 1378, 1397, 1455, 1473, 1485, 1488, 1772, 2006, 3038, 3046, 3089, 3116, 3152, 3167, 3214, 3740
Zero-point energy: 335 kJ/mol
Entropy at 298.15 K (vibrations below 60 cm^-1 counted as 60): 393.5 J/(mol K)
Rotational constants (GHz): 3.792, 1.317, 1.035